Relaxed molecules: calculated positions (Å); atoms in no particular order

atom,x (Å),y (Å),z (Å)
C1,2.011,0.927,-2.440
C2,-1.107,0.276,2.494
O3,3.302,0.965,-4.820
C4,1.371,-1.355,-2.961
C5,-3.170,0.863,3.470
O6,2.713,-1.067,-5.291
H7,-3.993,1.548,3.334
O8,-2.188,1.140,2.557
C9,0.667,-0.339,-0.873
H10,-0.128,1.554,1.025
H11,-1.419,-0.762,2.601
H12,1.350,1.681,-0.561
H13,0.196,-2.344,-1.474
H14,-4.042,-0.177,5.028
N15,2.731,-0.085,-4.563
C16,-0.381,0.521,1.223
C17,0.701,-1.429,-1.748
C18,1.339,0.836,-1.234
H19,2.537,1.823,-2.730
C20,2.013,-0.173,-3.287
H21,-0.372,-1.482,0.647
Cl22,0.037,0.580,3.870
C23,-0.064,-0.474,0.391
H24,-2.340,-0.749,4.584
C25,-3.170,-0.086,4.402
H26,1.403,-2.189,-3.644

Bonds of each atom but hydrogen, with their lengths:
C1: C18 1.384, H19 1.079, C20 1.388
C2: O8 1.385, H11 1.089, C16 1.484, Cl22 1.815
O3: N15 1.223
C4: C17 1.388, C20 1.384, H26 1.078
C5: H7 1.079, O8 1.369, C25 1.330
O6: N15 1.223
O8: C2 1.385, C5 1.369
C9: C17 1.398, C18 1.401, C23 1.466
N15: O3 1.223, O6 1.223, C20 1.467
C16: C2 1.484, H10 1.082, C23 1.335
C17: C4 1.388, C9 1.398, H13 1.080
C18: C1 1.384, C9 1.401, H12 1.080
C20: C1 1.388, C4 1.384, N15 1.467
Cl22: C2 1.815
C23: C9 1.466, C16 1.335, H21 1.085
C25: C5 1.330, H14 1.077, H24 1.078

Double bonds: C5=C25, O6=N15, C16=C23
Aromatic bonds: C1:C18, C1:C20, C4:C17, C4:C20, C9:C17, C9:C18

SMILES: C=CO[C@H](Cl)/C=C/c1ccc([N+](=O)[O-])cc1

Atoms in the order of the SMILES: C25, C5, O8, C2, Cl22, C16, C23, C9, C17, C4, C20, N15, O6, O3, C1, C18


atom,x (Å),y (Å),z (Å)
C1,1.159,1.717,-3.023
H2,1.768,3.774,-2.926
C3,1.559,2.874,-2.365
O4,-1.620,-1.030,0.603
C5,1.417,1.709,-0.259
H6,0.598,-1.623,2.842
C7,-3.897,-1.366,1.073
H8,1.521,1.719,0.818
C9,0.539,-1.719,1.764
H10,0.221,-2.726,1.495
C11,-0.298,-0.683,1.007
H12,-4.604,-1.374,1.895
C13,1.737,-1.263,0.900
H14,0.439,-1.512,-0.818
H15,-4.207,-0.644,0.320
H16,0.576,-0.337,-2.812
H17,-3.859,-2.343,0.598
C18,-2.539,-0.998,1.589
H19,1.995,3.763,-0.460
H20,2.294,-0.458,1.376
H21,2.432,-2.020,0.548
H22,-0.317,0.275,1.526
C23,0.722,-0.708,-0.137
H24,1.055,1.712,-4.098
C25,1.016,0.540,-0.909
C26,1.686,2.867,-0.979
O27,-2.277,-0.707,2.728
C28,0.889,0.561,-2.297

Bonds of each atom but hydrogen, with their lengths:
C1: C3 1.390, H24 1.080, C28 1.392
C3: C1 1.390, H2 1.081, C26 1.392
O4: C11 1.425, C18 1.348
C5: H8 1.082, C25 1.396, C26 1.390
C7: H12 1.084, H15 1.088, H17 1.087, C18 1.499
C9: H6 1.084, H10 1.090, C11 1.532, C13 1.546
C11: O4 1.425, C9 1.532, H22 1.090, C23 1.533
C13: C9 1.546, H20 1.089, H21 1.086, C23 1.554
C18: O4 1.348, C7 1.499, O27 1.204
C23: C11 1.533, C13 1.554, H14 1.091, C25 1.497
C25: C5 1.396, C23 1.497, C28 1.394
C26: C3 1.392, C5 1.390, H19 1.081
O27: C18 1.204
C28: C1 1.392, H16 1.081, C25 1.394

Double bond: C18=O27
Aromatic bonds: C1:C3, C1:C28, C3:C26, C5:C25, C5:C26, C25:C28

SMILES: CC(=O)O[C@H]1CC[C@@H]1c1ccccc1

Atoms in the order of the SMILES: C7, C18, O27, O4, C11, C9, C13, C23, C25, C5, C26, C3, C1, C28


atom,x (Å),y (Å),z (Å)
H1,-1.179,-0.639,-2.693
C2,-0.367,-0.882,-2.005
H3,1.672,-1.168,1.100
O4,0.744,1.248,-2.389
H5,-0.756,-1.483,-1.191
H6,0.599,0.889,-3.265
H7,0.570,-1.273,2.482
H8,0.377,-1.461,-2.556
C9,-1.139,0.529,1.667
H10,0.809,1.631,0.105
C11,0.339,0.687,-0.174
H12,-1.968,0.837,1.035
C13,0.956,-0.616,1.703
C14,0.243,0.365,-1.465
H15,1.481,0.222,2.186
H16,-0.725,1.422,2.159
H17,-1.514,-0.144,2.438
N18,-0.143,-0.165,0.861

Bonds of each atom but hydrogen, with their lengths:
C2: H1 1.092, H5 1.084, H8 1.092, C14 1.490
O4: H6 0.958, C14 1.373
C9: H12 1.087, H16 1.100, H17 1.090, N18 1.457
C11: H10 1.091, C14 1.334, N18 1.425
C13: H3 1.087, H7 1.090, H15 1.101, N18 1.456
C14: C2 1.490, O4 1.373, C11 1.334
N18: C9 1.457, C11 1.425, C13 1.456

Double bond: C11=C14

SMILES: C/C(O)=C\N(C)C

Atoms in the order of the SMILES: C2, C14, O4, C11, N18, C13, C9


atom,x (Å),y (Å),z (Å)
H1,0.236,1.505,1.161
C2,0.586,1.423,-1.623
F3,-0.252,0.681,-3.802
C4,0.022,0.514,0.755
H5,1.578,0.191,-3.167
C6,0.065,-0.615,-1.722
H7,-2.091,0.704,1.560
C8,0.209,0.513,-0.709
H9,-0.435,0.049,3.333
H10,-1.725,-0.794,0.682
H11,1.694,-0.312,2.049
C12,-0.514,-0.643,2.495
H13,-0.823,-1.617,2.865
C14,0.739,-0.573,1.598
H15,-0.959,-0.908,-1.941
H16,0.848,2.470,-1.574
C17,-1.314,-0.021,1.332
C18,0.602,0.423,-2.742
H19,0.854,-1.488,1.016
H20,0.681,-1.502,-1.570

Bonds of each atom but hydrogen, with their lengths:
C2: C8 1.344, H16 1.080, C18 1.501
F3: C18 1.385
C4: H1 1.092, C8 1.476, C14 1.551, C17 1.550
C6: C8 1.523, H15 1.087, C18 1.551, H20 1.091
C8: C2 1.344, C4 1.476, C6 1.523
C12: H9 1.090, H13 1.087, C14 1.543, C17 1.543
C14: C4 1.551, H11 1.088, C12 1.543, H19 1.090
C17: C4 1.550, H7 1.087, H10 1.090, C12 1.543
C18: C2 1.501, F3 1.385, H5 1.090, C6 1.551

Double bond: C2=C8

SMILES: F[C@H]1C=C(C2CCC2)C1

Atoms in the order of the SMILES: F3, C18, C2, C8, C4, C14, C12, C17, C6


atom,x (Å),y (Å),z (Å)
H1,0.977,1.785,-1.352
C2,0.605,1.539,1.989
H3,0.840,-1.403,0.681
H4,2.268,1.670,3.343
C5,1.950,1.690,2.308
H6,0.681,-2.006,-2.798
O7,-0.772,-0.442,-1.244
H8,0.144,-2.350,2.029
H9,-0.739,-2.633,-3.670
C10,-0.042,-1.932,1.044
C11,-0.338,-1.792,-3.115
C12,-1.211,-0.995,1.123
H13,-2.593,-0.219,-0.291
C14,0.217,1.566,0.652
C15,1.217,1.755,-0.298
H16,-0.311,-0.903,-3.739
H17,-0.265,-2.736,0.343
H18,3.323,2.042,-0.604
H19,-1.879,1.645,1.069
O20,-2.106,-2.228,-1.534
C21,-1.531,-0.103,-0.077
H22,-1.463,1.957,-0.619
C23,-1.186,-1.546,-1.906
C24,2.534,1.896,0.122
N25,2.914,1.863,1.402
O26,-1.894,-0.870,2.114
H27,-0.126,1.396,2.773
C28,-1.218,1.354,0.255

Bonds of each atom but hydrogen, with their lengths:
C2: C5 1.391, C14 1.392, H27 1.081
C5: C2 1.391, H4 1.083, N25 1.334
O7: C21 1.433, C23 1.352
C10: H3 1.091, H8 1.086, C12 1.500, H17 1.090
C11: H6 1.088, H9 1.084, H16 1.086, C23 1.497
C12: C10 1.500, C21 1.529, O26 1.210
C14: C2 1.392, C15 1.392, C28 1.504
C15: H1 1.081, C14 1.392, C24 1.390
O20: C23 1.204
C21: O7 1.433, C12 1.529, H13 1.090, C28 1.527
C23: O7 1.352, C11 1.497, O20 1.204
C24: C15 1.390, H18 1.082, N25 1.336
N25: C5 1.334, C24 1.336
O26: C12 1.210
C28: C14 1.504, H19 1.088, C21 1.527, H22 1.090

Double bonds: C12=O26, O20=C23
Aromatic bonds: C2:C5, C2:C14, C5:N25, C14:C15, C15:C24, C24:N25

SMILES: CC(=O)O[C@H](Cc1ccncc1)C(C)=O

Atoms in the order of the SMILES: C11, C23, O20, O7, C21, C28, C14, C2, C5, N25, C24, C15, C12, C10, O26


atom,x (Å),y (Å),z (Å)
H1,-1.643,-1.943,1.179
C2,1.617,1.750,1.519
H3,-0.650,0.810,0.147
C4,-0.742,-1.865,-0.684
C5,1.048,0.283,-2.900
H6,-2.127,1.690,1.891
H7,-2.602,-0.004,2.398
H8,1.449,-0.863,-4.700
H9,1.699,1.118,0.643
C10,-1.137,-1.297,0.467
H11,0.103,-2.816,-3.322
C12,-1.849,0.650,1.983
C13,-0.030,-1.274,-1.795
H14,0.693,1.791,3.505
H15,-0.966,-2.913,-0.836
C16,-0.959,0.098,0.895
C17,1.023,-0.799,-3.715
C18,-0.413,0.352,2.279
C19,0.547,1.474,2.477
H20,-0.211,-0.524,2.883
O21,0.415,0.015,-1.726
C22,0.323,-1.815,-2.998
H23,1.454,1.272,-2.996
H24,2.519,2.250,1.847
O25,0.434,2.561,1.559

Bonds of each atom but hydrogen, with their lengths:
C2: H9 1.083, C19 1.462, H24 1.082, O25 1.435
C4: C10 1.343, C13 1.446, H15 1.082
C5: C17 1.355, O21 1.360, H23 1.073
C10: H1 1.086, C4 1.343, C16 1.470
C12: H6 1.080, H7 1.080, C16 1.510, C18 1.496
C13: C4 1.446, O21 1.365, C22 1.365
C16: H3 1.078, C10 1.470, C12 1.510, C18 1.509
C17: C5 1.355, H8 1.075, C22 1.427
C18: C12 1.496, C16 1.509, C19 1.490, H20 1.083
C19: C2 1.462, H14 1.086, C18 1.490, O25 1.427
O21: C5 1.360, C13 1.365
C22: H11 1.075, C13 1.365, C17 1.427
O25: C2 1.435, C19 1.427

Double bond: C4=C10
Aromatic bonds: C5:C17, C5:O21, C13:O21, C13:C22, C17:C22

SMILES: C(=C/[C@H]1C[C@@H]1[C@H]1CO1)/c1ccco1

Atoms in the order of the SMILES: C4, C10, C16, C12, C18, C19, C2, O25, C13, C22, C17, C5, O21